Reaction enthalpies from bond strengths, computed (gas phase, 298.15 K, bond dissociation enthalpies in kJ/mol, machine-learned potential, ±3 kJ/mol)

O=[N+]([O-])c1ccnc([N+](=O)[O-])n1 + [H][H] → O=[NH+][O-] + O=[N+]([O-])c1ccncn1
Broken: N-C in O=[N+]([O-])c1ccnc([N+](=O)[O-])n1 258.4, H-H in [H][H] 435.4
Formed: N-H in O=[NH+][O-] 294.5, C-H in O=[N+]([O-])c1ccncn1 462.2
ΔH = 693.8 - 756.7 = -62.9 kJ/mol

CS(=O)(=O)c1ccc(C(=O)OC2CCOC2)nc1 + CCl → C + CS(=O)(=O)c1cnc(C(=O)OC2CCOC2)c(Cl)c1
Broken: H-C in CS(=O)(=O)c1ccc(C(=O)OC2CCOC2)nc1 483.1, C-Cl in CCl 349.7
Formed: H-C in C 438.0, C-Cl in CS(=O)(=O)c1cnc(C(=O)OC2CCOC2)c(Cl)c1 391.7
ΔH = 832.8 - 829.7 = 3.1 kJ/mol